## Bond strengths, computed (gas phase, 298.15 K, some bonds left out, ±0.5 kcal/mol)

### CSCOC(=O)CN=[N+]=[N-]

bond: radicals formed, bond dissociation enthalpy (kcal/mol)
- C-N: [CH2]C(=O)OCSC + [N]=[N+]=[N-], 66.0
- C-S: C[S] + [CH2]OC(=O)CN=[N+]=[N-], 72.6
- C-S: [CH3] (methyl radical) + [N-]=[N+]=NCC(=O)OC[S], 73.8
- C-C: CSCO[C]=O + [CH2]N=[N+]=[N-], 82.5
- C-H: CSCOC(=O)[CH]N=[N+]=[N-] + [H] (hydrogen atom), 83.1
- C-H: CS[CH]OC(=O)CN=[N+]=[N-] + [H] (hydrogen atom), 95.0
- C-H: [CH2]SCOC(=O)CN=[N+]=[N-] + [H] (hydrogen atom), 96.1
- C-O: CSC[O] + [N-]=[N+]=NC[C]=O, 96.9

### CC(C)CNc1cccc(CO)c1

- C-N: [CH2]C(C)C + [NH]c1cccc(CO)c1, 73.7
- C-C: C[CH]C (isopropyl radical) + [CH2]Nc1cccc(CO)c1, 79.4
- C-O: [CH2]c1cccc(NCC(C)C)c1 + [OH] (hydroxyl radical), 82.0
- C-H: CC(C)CNc1cccc([CH]O)c1 + [H] (hydrogen atom), 84.4
- N-H: CC(C)C[N]c1cccc(CO)c1 + [H] (hydrogen atom), 88.5
- C-C: [CH3] (methyl radical) + C[CH]CNc1cccc(CO)c1, 89.2
- C-H: CC(C)[CH]Nc1cccc(CO)c1 + [H] (hydrogen atom), 91.6
- C-H: C[C](C)CNc1cccc(CO)c1 + [H] (hydrogen atom), 97.0
- C-C: CC(C)CNc1c[c]ccc1 + [CH2]O, 99.0
- C-N: CC(C)C[NH] + OCc1c[c]ccc1, 100.4
- C-H: [CH2]C(C)CNc1cccc(CO)c1 + [H] (hydrogen atom), 101.8
- O-H: CC(C)CNc1cccc(C[O])c1 + [H] (hydrogen atom), 104.6
- C-H: CC(C)CNc1c[c]cc(CO)c1 + [H] (hydrogen atom), 112.2
- C-H: CC(C)CNc1[c]ccc(CO)c1 + [H] (hydrogen atom), 112.5
- C-H: CC(C)CNc1[c]c(CO)ccc1 + [H] (hydrogen atom), 113.6
- C-H: CC(C)CNc1cc[c]c(CO)c1 + [H] (hydrogen atom), 113.7

### N#CCC=NCF

- C-N: [N]=CCC#N + [CH2]F, 82.6
- C-C: [CH2]C#N + [CH]=NCF, 84.2
- C-H: N#C[CH]C=NCF + [H] (hydrogen atom), 84.8
- C-H: N#CCC=N[CH]F + [H] (hydrogen atom), 85.5
- C-H: N#CC[C]=NCF + [H] (hydrogen atom), 101.7
- C-F: [CH2]N=CCC#N + [F] (fluorine atom), 104.4
- C-C: [C]#N + [CH2]C=NCF, 107.5

### OB(O)CC=Cc1ccccc1

- C-H: OB(O)[CH]C=Cc1ccccc1 + [H] (hydrogen atom), 79.0
- C-B: O[B]O + [CH2]C=Cc1ccccc1, 85.7
- C-C: [CH2]B(O)O + [CH]=Cc1ccccc1, 97.8
- C-H: OB(O)CC=[C]c1ccccc1 + [H] (hydrogen atom), 103.8
- C-H: OB(O)C[C]=Cc1ccccc1 + [H] (hydrogen atom), 107.0
- C-H: OB(O)CC=Cc1[c]cccc1 + [H] (hydrogen atom), 111.7
- C-H: OB(O)CC=Cc1c[c]ccc1 + [H] (hydrogen atom), 112.5
- C-H: OB(O)CC=Cc1cc[c]cc1 + [H] (hydrogen atom), 113.1
- O-H: [O]B(O)CC=Cc1ccccc1 + [H] (hydrogen atom), 113.7
- C-C: [CH]=CCB(O)O + [c]1ccccc1 (phenyl radical), 116.4
- B-O: [OH] (hydroxyl radical) + O[B]CC=Cc1ccccc1, 150.3

### N#CCC(=O)C=CCN

- C-N: [CH2]C=CC(=O)CC#N + [NH2] (amino radical), 68.1
- C-H: N#CCC(=O)C=C[CH]N + [H] (hydrogen atom), 70.3
- C-C: [CH2]C#N + NCC=C[C]=O, 74.6
- C-H: N#C[CH]C(=O)C=CCN + [H] (hydrogen atom), 89.0
- C-C: [CH]=CC(=O)CC#N + [CH2]N, 95.2
- C-C: N#CC[C]=O + [CH]=CCN, 99.8
- N-H: N#CCC(=O)C=CC[NH] + [H] (hydrogen atom), 100.8
- C-H: N#CCC(=O)[C]=CCN + [H] (hydrogen atom), 107.8
- C-H: N#CCC(=O)C=[C]CN + [H] (hydrogen atom), 107.9
- C-C: [C]#N + [CH2]C(=O)C=CCN, 112.7

### COC(=O)CCc1ccccc1N

- C-C: [CH2]C(=O)OC + [CH2]c1ccccc1N, 73.9
- C-O: [CH3] (methyl radical) + Nc1ccccc1CCC([O])=O, 87.3
- C-H: COC(=O)C[CH]c1ccccc1N + [H] (hydrogen atom), 88.0
- N-H: COC(=O)CCc1ccccc1[NH] + [H] (hydrogen atom), 89.0
- C-H: COC(=O)[CH]Cc1ccccc1N + [H] (hydrogen atom), 91.7
- C-C: CO[C]=O + [CH2]Cc1ccccc1N, 93.6
- C-H: [CH2]OC(=O)CCc1ccccc1N + [H] (hydrogen atom), 98.1
- C-O: C[O] (methoxy radical) + Nc1ccccc1CC[C]=O, 100.0
- C-N: COC(=O)CCc1[c]cccc1 + [NH2] (amino radical), 103.8
- C-C: [CH2]CC(=O)OC + Nc1[c]cccc1, 103.8
- C-H: COC(=O)CCc1cc[c]cc1N + [H] (hydrogen atom), 110.9
- C-H: COC(=O)CCc1[c]cccc1N + [H] (hydrogen atom), 112.2
- C-H: COC(=O)CCc1ccc[c]c1N + [H] (hydrogen atom), 113.0
- C-H: COC(=O)CCc1c[c]ccc1N + [H] (hydrogen atom), 113.6

### C=CCC(C)(C)CO

- C-C: [CH2]C=C (allyl radical) + C[C](C)CO, 73.0
- C-C: C=CC[C](C)C + [CH2]O, 84.8
- C-C: C=CC[C](C)CO + [CH3] (methyl radical), 87.7
- C-H: C=C[CH]C(C)(C)CO + [H] (hydrogen atom), 87.9
- C-O: [CH2]C(C)(C)CC=C + [OH] (hydroxyl radical), 95.3
- C-H: C=CCC(C)(C)[CH]O + [H] (hydrogen atom), 95.4
- C-C: [CH]=C (vinyl radical) + [CH2]C(C)(C)CO, 100.7
- C-H: [CH2]C(C)(CO)CC=C + [H] (hydrogen atom), 102.6
- O-H: C=CCC(C)(C)C[O] + [H] (hydrogen atom), 104.6
- C-H: C=[C]CC(C)(C)CO + [H] (hydrogen atom), 107.0
- C-H: [CH]=CCC(C)(C)CO + [H] (hydrogen atom), 111.2

### Fc1cscn1

- C-H: Fc1cs[c]n1 + [H] (hydrogen atom), 112.8
- C-H: Fc1[c]scn1 + [H] (hydrogen atom), 120.9
- C-F: [F] (fluorine atom) + [c]1cscn1, 127.1